**Calculated isomers (gas phase, 298.15 K)**

C6H10O4S (±2 kJ/mol):

isomer: ΔH relative to the lowest isomer listed (kJ/mol)
CSCC(=O)[C@H](O)OC(C)=O: 0.0
COC(=O)[C@H](O)C(=O)CSC: 30.9
C=C[C@H](O)C(=O)CS(C)(=O)=O: 123.4
C[C@H](O)/C=C/C(=O)S(C)(=O)=O: 134.4

C11H18 (±0.9 kJ/mol):

CC/C=C/C=C/C=C/C(C)C: 0.0
CC/C=C/C=C/C=C\C(C)C: 5.7
CC/C=C/C=C\C=C\C(C)C: 5.8
CC/C=C/C=C\C=C/C(C)C: 11.6

C8H15NS (±0.8 kJ/mol):

CC(C)[C@]12CCS[C@H]1NC2: 0.0
CC(C)[C@]12CCS[C@@H]1NC2: 127.2

C6H14BNO3 (±2 kJ/mol):

CC(C)CN(C=O)CB(O)O: 0.0
CC(C)COC(=N)CB(O)O: 21.3
CC[C@H]1CCN[C@H](B(O)O)O1: 61.2
CN(C)[C@H](CC=O)CB(O)O: 92.5
CC(C)(C)[C@H](CB(O)O)N=O: 216.7

C8H9NO2 (±2 kJ/mol):

CCc1cccc(C(=O)O)n1: 0.0
CCc1ccncc1C(=O)O: 21.2
COC(=O)c1ccc(C)nc1: 48.6
CC(=O)Oc1cnccc1C: 54.0
CC(=O)Oc1ccncc1C: 54.6
COC(=O)c1cnccc1C: 60.5
COC(=O)c1ccc(C)cn1: 63.5
CC(=O)c1cccc(CO)n1: 81.1
COc1cccc(C(C)=O)n1: 88.2
CC(=O)c1ccc(CO)cn1: 96.4
CC(=O)c1ccncc1CO: 104.5
COc1cnccc1C(C)=O: 143.5

C13H22N2S (±3 kJ/mol):

c1csc(CCCN2CCCCCCC2)n1: 0.0
CC(C)[C@H](Cc1nc(N(C)C)cs1)C1CC1: 44.5